Bond strengths of O=C(O)CNC(=O)CC(=O)O (calculated, gas phase, 298.15 K, ±0.02 eV):

bond: radicals formed, bond dissociation enthalpy (eV)
- C-O: O=[C]CNC(=O)CC(=O)O + [OH], 4.745
- C-C: O=[C]O + [CH2]NC(=O)CC(=O)O, 3.734
- C-N: [CH2]C(=O)O + [NH]C(=O)CC(=O)O, 4.061
- C-N: [NH]CC(=O)O + O=[C]CC(=O)O, 4.315
- C-C: O=[C]NCC(=O)O + [CH2]C(=O)O, 3.650
- C-C: [CH2]C(=O)NCC(=O)O + O=[C]O, 3.838
- C-O: O=[C]CC(=O)NCC(=O)O + [OH], 4.771
- O-H: [O]C(=O)CNC(=O)CC(=O)O + [H], 4.790
- C-H: O=C(O)[CH]NC(=O)CC(=O)O + [H], 3.653
- N-H: O=C(O)C[N]C(=O)CC(=O)O + [H], 4.812
- C-H: O=C(O)[CH]C(=O)NCC(=O)O + [H], 4.000
- O-H: [O]C(=O)CC(=O)NCC(=O)O + [H], 4.829